Reaction thermochemistry (computed, gas phase, 298.15 K, from a machine-learned potential, ±0.7 kcal/mol)

reaction	type	ΔH (kcal/mol)	ΔG (kcal/mol)
O=[N+]([O-])[SiH2]Cc1ccco1 + ClCl ⇌ O=[N+]([O-])[SiH2]Cc1cc(Cl)co1 + Cl	chlorination of the aromatic ring	-25.8	-25.2
O=[N+]([O-])c1ccc(C[SiH3])cc1 + ClCl ⇌ O=[N+]([O-])c1ccc(C[SiH3])c(Cl)c1 + Cl	chlorination of the aromatic ring	-28.6	-27.8
O=[N+]([O-])c1ccc([SiH2]CC(F)F)cc1 + 3 [H][H] ⇌ Nc1ccc([SiH2]CC(F)F)cc1 + 2 O	reduction of the nitro group with hydrogen	-111.3	-108.2
OB(O)C[SiH2]Cc1ccccc1 + ClCl ⇌ OB(O)C[SiH2]Cc1ccc(Cl)cc1 + Cl	chlorination of the aromatic ring	-28.7	-28.4